Calculated conformers (isolated molecules, atoms numbered as in the SMILES, hydrogens last, machine-learned potential, ±0.1 kcal/mol)

NC(=O)[C@]1(B(O)O)CS[C@H](CNc2ccccn2)[C@H]2SCC[C@@H]21:

conformer,shape,ΔE (kcal/mol)
1,H24-N1-C2-O3 -4°; N1-C2-C4-B5 143°; C2-C4-B5-O6 -164°; C4-B5-O6-H26 -177°; C4-B5-O7-H27 -1°; C2 on C4 axial; B5 on C4 equatorial; C11 on C10 equatorial; S20 on C19 equatorial; C22 on C23 equatorial; hydrogen bond O7-H···O3 1.76 Å,0.00
2,H24-N1-C2-O3 -1°; N1-C2-C4-B5 151°; C2-C4-B5-O6 30°; C4-B5-O6-H26 -11°; C4-B5-O7-H27 -178°; hydrogen bond N1-H···N18 2.25 Å; hydrogen bond O6-H···O3 1.76 Å,4.42
3,H24-N1-C2-O3 172°; N1-C2-C4-B5 159°; C2-C4-B5-O6 -79°; C4-B5-O6-H26 176°; C4-B5-O7-H27 -178°,9.73
4,H24-N1-C2-O3 -5°; N1-C2-C4-B5 163°; C2-C4-B5-O6 -81°; C4-B5-O6-H26 176°; C4-B5-O7-H27 -178°,10.73
5,H24-N1-C2-O3 6°; N1-C2-C4-B5 159°; C2-C4-B5-O6 103°; C4-B5-O6-H26 -178°; C4-B5-O7-H27 177°,13.77

NC(=O)[C@]1(B(O)O)CS[C@H](CNc2ccccn2)[C@@H]2SCC[C@@H]21:

conformer,shape,ΔE (kcal/mol)
1,H24-N1-C2-O3 -11°; N1-C2-C4-B5 132°; C2-C4-B5-O6 -160°; C4-B5-O6-H26 -177°; C4-B5-O7-H27 -3°; C2 on C4 axial; B5 on C4 equatorial; C11 on C10 equatorial; S20 on C19 axial; C22 on C23 equatorial; hydrogen bond O7-H···O3 1.76 Å,0.00
2,H24-N1-C2-O3 -158°; N1-C2-C4-B5 -52°; C2-C4-B5-O6 -142°; C4-B5-O6-H26 -7°; C4-B5-O7-H27 176°; C2 on C4 equatorial; B5 on C4 axial; C11 on C10 axial; S20 on C19 equatorial; C22 on C23 axial; hydrogen bond N1-H···O7 1.98 Å,1.65
3,H24-N1-C2-O3 -164°; N1-C2-C4-B5 146°; C2-C4-B5-O6 -73°; C4-B5-O6-H26 176°; C4-B5-O7-H27 -179°,3.85
4,H24-N1-C2-O3 -175°; N1-C2-C4-B5 116°; C2-C4-B5-O6 48°; C4-B5-O6-H26 -11°; C4-B5-O7-H27 -9°; hydrogen bond O6-H···O3 1.92 Å,5.51
5,H24-N1-C2-O3 -8°; N1-C2-C4-B5 147°; C2-C4-B5-O6 -75°; C4-B5-O6-H26 176°; C4-B5-O7-H27 -179°,5.98

NC(=O)[C@]1(Br)CC[C@H]2[C@@H](C1)NCN2C(=O)O:

conformer,shape,ΔE (kcal/mol)
1,H17-N1-C2-O3 2°; N1-C2-C4-Br5 11°; C12-N13-C14-O15 -161°; N13-C14-O16-H30 179°; C2 on C4 equatorial; Br5 on C4 axial; N13 on C8 axial; N11 on C9 equatorial,0.00
2,H17-N1-C2-O3 -176°; N1-C2-C4-Br5 -12°; C12-N13-C14-O15 -165°; N13-C14-O16-H30 179°; hydrogen bond N11-H···O3 1.99 Å,1.24
3,H17-N1-C2-O3 3°; N1-C2-C4-Br5 21°; C12-N13-C14-O15 -162°; N13-C14-O16-H30 179°; C2 on C4 equatorial; Br5 on C4 axial; N13 on C8 axial; N11 on C9 equatorial,1.82
4,H17-N1-C2-O3 0°; N1-C2-C4-Br5 -2°; C12-N13-C14-O15 9°; N13-C14-O16-H30 -179°,2.94
5,H17-N1-C2-O3 -6°; N1-C2-C4-Br5 -33°; C12-N13-C14-O15 -170°; N13-C14-O16-H30 179°,3.01